A relaxed molecule: computed positions (bohr); atoms in no particular order

{"atoms": ["H", "C", "H", "C", "C", "H", "H", "H", "C", "H", "H", "C", "H", "C", "H", "H", "H", "H", "C", "H", "S", "H", "C", "H", "H", "Si"],
 "positions": [[-4.432, 4.1, 1.993], [1.421, -1.743, -6.821], [3.236, 2.503, 0.073], [1.566, 1.815, 5.985], [-0.206, -3.51, -6.064], [-2.807, 5.774, 4.38], [-4.452, 2.978, 5.128], [2.041, 5.455, 1.041], [-3.286, 3.89, 3.694], [0.554, 0.82, 7.478], [0.904, -0.354, -8.224], [-0.663, -2.181, -0.245], [-2.107, -3.556, -6.828], [1.503, 3.547, 0.474], [0.403, -1.086, -1.613], [2.029, 3.699, 6.686], [3.317, -1.655, -6.062], [-2.358, -2.436, 3.297], [-1.273, -1.235, 2.025], [0.014, -7.348, -4.809], [-1.574, -5.173, -1.316], [0.426, 3.691, -1.277], [0.402, -5.45, -4.115], [2.383, -5.358, -3.562], [3.332, 0.809, 5.644], [-0.372, 2.004, 3.037]]}

SMILES: C=CCS/C=C/[Si](C)(C)C